Relaxed molecules, computed positions (Å). Atoms in the order of the SMILES, hydrogens last

CC(=O)O[C@H](C=O)/C=C\CC(=O)O:

23
CC(=O)O[C@H](C=O)/C=C\CC(=O)O
C -0.74 -2.75 2.80
C -0.74 -2.05 1.47
O -1.43 -2.32 0.53
O 0.16 -1.04 1.47
C 0.36 -0.43 0.20
C 1.15 -1.36 -0.71
O 1.61 -2.41 -0.34
C 1.13 0.83 0.43
C 0.80 2.03 -0.05
C -0.42 2.36 -0.86
C -0.30 1.98 -2.32
O 0.32 1.05 -2.75
O -1.03 2.80 -3.10
H 0.21 -3.26 2.92
H -0.84 -2.02 3.60
H -1.56 -3.46 2.83
H -0.60 -0.24 -0.28
H 1.29 -0.98 -1.73
H 2.04 0.72 1.00
H 1.48 2.86 0.15
H -1.29 1.80 -0.48
H -0.67 3.41 -0.79
H -0.95 2.47 -4.00

C5 [C@H]: H17, C6, C8 anticlockwise seen from O4
C8=C9 Z: C5 and C10 on the same side

COC(=O)[C@H](N)C(=O)NCc1ccc(F)cc1:

30
COC(=O)[C@H](N)C(=O)NCc1ccc(F)cc1
C 1.17 -4.69 -0.39
O 0.01 -3.88 -0.61
C 0.26 -2.69 -1.16
O 1.34 -2.33 -1.56
C -0.99 -1.82 -1.25
N -1.00 -0.97 -2.43
C -1.05 -0.99 0.04
O -0.64 -1.44 1.11
N -1.60 0.22 -0.12
C -1.68 1.18 0.97
C -0.49 2.09 1.03
C 0.74 1.61 1.50
C 1.86 2.43 1.54
C 1.73 3.74 1.10
F 2.81 4.54 1.14
C 0.54 4.25 0.63
C -0.57 3.41 0.60
H 1.66 -4.91 -1.34
H 0.81 -5.59 0.07
H 1.86 -4.16 0.26
H -1.87 -2.46 -1.24
H -1.30 -1.51 -3.23
H -0.05 -0.67 -2.61
H -1.76 0.51 -1.07
H -1.76 0.60 1.89
H -2.59 1.76 0.85
H 0.81 0.58 1.83
H 2.81 2.08 1.90
H 0.48 5.28 0.30
H -1.52 3.80 0.24

C5 [C@H]: H21, N6, C7 anticlockwise seen from C3